**Calculated enthalpies of isomers (isolated molecules, 298.15 K)**

**C12H13N7O3S2 (±0.04 eV)**

| isomer | relative enthalpy (eV) |
| --- | --- |
| CC(=O)[C@@H](NS(=O)(=O)c1ccc2csnc2c1)N(C)c1nnn[nH]1 | 0.000 |
| Cc1ccc(CONc2n[nH]nc2S(=O)(=O)Nc2cccs2)nn1 | 2.598 |

**C8H17NOSi (±0.009 eV)**

| isomer | relative enthalpy (eV) |
| --- | --- |
| CC(=O)N[C@@H]1C[C@H]1[Si](C)(C)C | 0.000 |
| CC(=O)N[C@@H]1C[C@@H]1[Si](C)(C)C | 0.018 |

**C15H21N3OSi (±0.04 eV)**

| isomer | relative enthalpy (eV) |
| --- | --- |
| C[Si](C)(C)[C@@]1(Cn2cncn2)CCc2cc(O)ccc21 | 0.000 |
| C[Si](C)(C)c1cc(/C=C/n2cncn2)ccc1CCO | 0.883 |

**C14H19NO (±0.011 eV)**

| isomer | relative enthalpy (eV) |
| --- | --- |
| Cc1ccc([C@@H]2NC(=O)[C@H]2C(C)(C)C)cc1 | 0.000 |
| Cc1ccc([C@@H]2NC(=O)[C@@H]2C(C)(C)C)cc1 | 0.146 |

**C16H21N3O3S2 (±0.04 eV)**

| isomer | relative enthalpy (eV) |
| --- | --- |
| CC(=O)[C@@H]1CCC[C@]1(CS[C@H]1CCSC1)OC(=O)c1cncnn1 | 0.000 |
| CSc1nccnc1C(=O)CC(=O)CCN1CC[C@@H]2COCS[C@@H]21 | 0.108 |

**C7H15NS (±0.018 eV)**

| isomer | relative enthalpy (eV) |
| --- | --- |
| CC[C@@H]1CC[C@@H](N)CS1 | 0.000 |
| CN[C@@H]1CCCC[C@@H]1S | 0.261 |
| CS[C@@H]1CC[C@@H](CN)C1 | 0.382 |
| CS/C=N/CC(C)(C)C | 0.498 |
| CSN1CCC(C)CC1 | 0.587 |
| CC(C)(C)CC(=S)CN | 0.595 |
| CC(C)(C)C(=S)CCN | 0.658 |
| CS[C@@]1(C(C)C)N[C@H]1C | 1.140 |

**C6H11NO2S (±0.009 eV)**

| isomer | relative enthalpy (eV) |
| --- | --- |
| C[S@@](=O)[C@H]1CC[C@@H]1C(N)=O | 0.000 |
| C[S@@](=O)[C@@H]1CC[C@H]1C(N)=O | 0.063 |
| C[S@@](=O)[C@H]1CC[C@H]1C(N)=O | 0.136 |
| C[S@@](=O)[C@@H]1CC[C@@H]1C(N)=O | 0.177 |

**C10H16N4O5S (±0.013 eV)**

| isomer | relative enthalpy (eV) |
| --- | --- |
| CO[C@@H](CO/C=N/O)c1cc(NN)ccc1S(N)(=O)=O | 0.000 |
| CO[C@@H](CO/C=N\O)c1cc(NN)ccc1S(N)(=O)=O | 0.013 |